Conformers (computed, isolated molecules, atoms numbered as in the SMILES, hydrogens last, ±0.1 kcal/mol)

COCC[C@@H](C(=O)O)C(C)(C)C

conformer: shape | relative energy (kcal/mol)
1: C1-O2-C3-C4 -178°; O2-C3-C4-C5 62°; C3-C4-C5-C6 66°; C4-C5-C6-O7 47°; C5-C6-O8-H21 -178° | 0.00
2: C1-O2-C3-C4 -79°; O2-C3-C4-C5 -59°; C3-C4-C5-C6 73°; C4-C5-C6-O7 50°; C5-C6-O8-H21 -179° | 0.46
3: C1-O2-C3-C4 177°; O2-C3-C4-C5 178°; C3-C4-C5-C6 66°; C4-C5-C6-O7 51°; C5-C6-O8-H21 -179° | 0.93
4: C1-O2-C3-C4 -175°; O2-C3-C4-C5 63°; C3-C4-C5-C6 62°; C4-C5-C6-O7 -127°; C5-C6-O8-H21 180° | 1.09
5: C1-O2-C3-C4 67°; O2-C3-C4-C5 54°; C3-C4-C5-C6 67°; C4-C5-C6-O7 46°; C5-C6-O8-H21 -179° | 1.22

COCC[C@@H](C(=O)O)[N+](=O)[O-]

1: C1-O2-C3-C4 175°; O2-C3-C4-C5 -59°; C3-C4-C5-C6 178°; C4-C5-C6-O7 -17°; C5-C6-O8-H20 180° | 0.00
2: C1-O2-C3-C4 177°; O2-C3-C4-C5 -58°; C3-C4-C5-C6 177°; C4-C5-C6-O7 116°; C5-C6-O8-H20 180° | 0.41
3: C1-O2-C3-C4 -163°; O2-C3-C4-C5 75°; C3-C4-C5-C6 -42°; C4-C5-C6-O7 95°; C5-C6-O8-H20 175° | 1.24
4: C1-O2-C3-C4 71°; O2-C3-C4-C5 53°; C3-C4-C5-C6 74°; C4-C5-C6-O7 3°; C5-C6-O8-H20 -178° | 1.60

COCC[C@@H](C(=O)O)c1ccncc1

1: C1-O2-C3-C4 179°; O2-C3-C4-C5 -56°; C3-C4-C5-C6 -178°; C4-C5-C6-O7 31°; C5-C6-O8-H23 -177° | 0.00
2: C1-O2-C3-C4 180°; O2-C3-C4-C5 58°; C3-C4-C5-C6 65°; C4-C5-C6-O7 28°; C5-C6-O8-H23 -177° | 0.44
3: C1-O2-C3-C4 72°; O2-C3-C4-C5 56°; C3-C4-C5-C6 67°; C4-C5-C6-O7 27°; C5-C6-O8-H23 -177° | 1.75
4: C1-O2-C3-C4 -178°; O2-C3-C4-C5 60°; C3-C4-C5-C6 60°; C4-C5-C6-O7 -133°; C5-C6-O8-H23 178° | 1.94
5: C1-O2-C3-C4 -175°; O2-C3-C4-C5 56°; C3-C4-C5-C6 -72°; C4-C5-C6-O7 133°; C5-C6-O8-H23 -179° | 2.09

COCC[C@@H](COC)C(=O)O

1: C1-O2-C3-C4 180°; O2-C3-C4-C5 54°; C3-C4-C5-C6 53°; C4-C5-C6-O7 58°; C5-C6-O7-C8 178° | 0.00
2: C1-O2-C3-C4 -179°; O2-C3-C4-C5 -57°; C3-C4-C5-C6 177°; C4-C5-C6-O7 -63°; C5-C6-O7-C8 -180° | 0.63

COCC[C@@H](Cl)C(=O)O

1: C1-O2-C3-C4 -178°; O2-C3-C4-C5 58°; C3-C4-C5-Cl6 65°; C4-C5-C7-O8 -19°; C5-C7-O9-H18 178° | 0.00
2: C1-O2-C3-C4 -177°; O2-C3-C4-C5 59°; C3-C4-C5-Cl6 64°; C4-C5-C7-O8 -96°; C5-C7-O9-H18 -176° | 0.74
3: C1-O2-C3-C4 177°; O2-C3-C4-C5 -60°; C3-C4-C5-Cl6 179°; C4-C5-C7-O8 125°; C5-C7-O9-H18 -179° | 0.93
4: C1-O2-C3-C4 167°; O2-C3-C4-C5 -66°; C3-C4-C5-Cl6 -64°; C4-C5-C7-O8 -117°; C5-C7-O9-H18 -178° | 1.07
5: C1-O2-C3-C4 -173°; O2-C3-C4-C5 62°; C3-C4-C5-Cl6 170°; C4-C5-C7-O8 128°; C5-C7-O9-H18 180° | 1.25

COCC[C@@H](Oc1ccccc1)C(=O)O

1: C1-O2-C3-C4 -178°; O2-C3-C4-C5 66°; C3-C4-C5-O6 66°; C4-C5-O6-C7 -109°; C5-O6-C7-C8 -164° | 0.00
2: C1-O2-C3-C4 174°; O2-C3-C4-C5 -60°; C3-C4-C5-O6 -31°; C4-C5-O6-C7 -167°; C5-O6-C7-C8 -3°; hydrogen bond O15-H···O2 1.76 Å | 0.53
3: C1-O2-C3-C4 174°; O2-C3-C4-C5 -62°; C3-C4-C5-O6 171°; C4-C5-O6-C7 -160°; C5-O6-C7-C8 168° | 0.58
4: C1-O2-C3-C4 176°; O2-C3-C4-C5 -55°; C3-C4-C5-O6 -44°; C4-C5-O6-C7 -77°; C5-O6-C7-C8 176° | 1.10
5: C1-O2-C3-C4 -179°; O2-C3-C4-C5 -175°; C3-C4-C5-O6 176°; C4-C5-O6-C7 -171°; C5-O6-C7-C8 -180° | 1.63